Distorted molecules: computed positions (Å) and forces (eV/Å, ±0.009); atoms in the order of the SMILES, hydrogens last

CS(=O)(=O)CC(O)(O)Cc1ccccc1

Energy above the relaxed shape: 2.852 eV

atom  x (Å)   y (Å)   z (Å)   Fx (eV/Å)  Fy (eV/Å)  Fz (eV/Å)
C1    3.240   -2.218  -0.790  -0.023     0.010      -0.003
S2    2.946   -0.804  -1.799  0.059      -0.032     0.014
O3    2.018   -1.183  -2.836  -0.021     0.009      -0.017
O4    4.214   -0.245  -2.162  -0.037     0.000      0.009
C5    2.137   0.383   -0.743  -0.019     0.023      0.009
C6    0.645   0.148   -0.501  -0.044     -0.064     0.032
O7    -0.087  0.173   -1.685  -0.025     0.020      0.007
O8    0.549   -1.105  0.142   -0.052     0.022      -0.020
C9    0.089   1.265   0.389   -0.003     -0.203     0.461
C10   -1.332  1.003   0.807   0.003      2.923      -6.409
C11   -2.397  1.305   -0.043  -0.115     0.684      -1.514
C12   -3.704  1.029   0.338   -0.163     0.024      -0.082
C13   -3.965  0.442   1.573   -1.648     -0.154     0.078
C14   -2.912  0.135   2.425   -7.221     -0.952     0.807
C15   -1.849  0.484   1.841   11.610     -3.149     9.004
H16   3.716   -2.941  -1.448  0.001      -0.002     -0.004
H17   3.915   -1.938  0.013   0.013      0.003      0.017
H18   2.292   -2.583  -0.411  0.002      0.002      -0.005
H19   2.690   0.404   0.194   0.007      -0.002     0.006
H20   2.283   1.328   -1.264  0.003      0.012      -0.007
H21   0.358   -0.416  -2.314  0.011      -0.013     -0.014
H22   -0.385  -1.247  0.334   0.062      -0.013     0.013
H23   0.158   2.200   -0.168  -0.116     -0.029     0.042
H24   0.723   1.342   1.272   -0.039     -0.031     0.058
H25   -2.194  1.746   -1.008  -0.158     0.057      -0.141
H26   -4.520  1.269   -0.329  0.027      -0.005     0.016
H27   -4.983  0.230   1.869   -0.152     0.048      -0.124
H28   -3.106  -0.315  3.389   0.565      0.097      -0.122
H29   -0.785  0.183   2.712   -2.530     0.714      -2.109

Cc1cccc(N)c1

Energy above the relaxed shape: 0.361 eV

atom  x (Å)   y (Å)   z (Å)   Fx (eV/Å)  Fy (eV/Å)  Fz (eV/Å)
C1    -1.628  1.178   -1.505  -1.881     -0.542     0.343
C2    -0.821  0.356   -0.518  -1.267     0.028      0.239
C3    -1.516  -0.471  0.427   4.838      1.163      -1.018
C4    -0.698  -1.132  1.329   -1.064     -1.098     1.354
C5    0.679   -1.007  1.390   0.214      0.576      -1.401
C6    1.325   -0.231  0.420   0.586      0.542      -0.002
N7    2.719   -0.040  0.434   0.175      0.053      -0.704
C8    0.569   0.475   -0.515  -0.906     -0.211     0.059
H9    -2.637  0.664   -1.738  1.640      0.663      0.248
H10   -1.096  1.336   -2.429  0.108      0.070      -0.265
H11   -1.920  2.161   -1.084  0.362      -0.454     -0.165
H12   -2.522  -0.578  0.428   -2.876     -0.260     -0.084
H13   -1.189  -1.811  2.054   0.410      0.498      -0.402
H14   1.297   -1.527  2.078   0.117      -0.475     0.677
H15   3.130   0.277   -0.469  -0.564     -0.620     1.277
H16   3.231   -0.794  0.876   -0.007     0.267      -0.306
H17   1.022   1.141   -1.245  0.118      -0.200     0.147